Computed proton affinities (gas phase, 298.15 K, machine-learned potential, ±0.5 kcal/mol)

C#CC1CC(NC(C)=O)CO1

ion formed: atom | proton affinity (kcal/mol)
- C#CC1CC(NC(C)=[OH+])CO1: O | 220.8

CC(C)(C)C=CC(F)C=O

- CC(C)(C)C=CC(F)C=[OH+]: O | 188.8